# Calculated geometry and vibrations (isolated molecules, Å, at the energy minimum)

## C#CCCC(=O)NC[Si](C)(C)C, C9H17NOSi

Harmonic vibrations (cm^-1): 26, 40, 52, 66, 80, 142, 145, 155, 165, 170, 180, 199, 211, 220, 260, 290, 316, 343, 436, 452, 528, 602, 607, 642, 653, 662, 679, 688, 706, 711, 727, 781, 805, 849, 866, 867, 883, 920, 966, 1021, 1035, 1100, 1181, 1244, 1254, 1274, 1285, 1290, 1296, 1301, 1359, 1385, 1441, 1453, 1459, 1463, 1469, 1472, 1478, 1481, 1486, 1561, 1734, 2174, 3023, 3027, 3029, 3039, 3059, 3060, 3102, 3106, 3106, 3108, 3111, 3111, 3112, 3118, 3125, 3462, 3656
Zero-point energy: 6.580 eV
Entropy at 298.15 K (vibrations below 60 cm^-1 counted as 60): 541.4 J/(mol K)
Rotational constants (GHz): 1.206, 0.521, 0.443

29
C#CCCC(=O)NC[Si](C)(C)C
H -0.7383 -0.2278 2.8785
H 2.0732 -1.3243 -0.0963
H 0.9712 -0.0608 2.4489
H 0.2857 4.1293 -1.7152
C 0.3925 3.2253 -1.1163
H 1.1365 -3.1919 2.1914
C 1.0699 -1.4013 -0.5169
H -2.6732 -1.6662 0.8809
H 1.9922 2.5238 -2.3687
H -0.5784 -3.3458 2.5608
C 1.4521 0.9643 -1.0550
H -2.0312 -2.4242 -0.5740
N 0.8649 -0.2176 -1.3447
C 0.1373 -3.1834 1.7537
C -0.0392 -0.1275 2.0460
H -2.9609 2.1143 0.0772
C -2.0065 2.4279 -0.2659
H 0.1330 -0.2247 -2.0310
C -0.9241 2.8077 -0.6373
C -1.9035 -1.5851 0.1117
H 1.0326 3.4628 -0.2666
H 0.4189 1.8193 -2.7620
H 1.0547 -2.2822 -1.1621
O 2.2457 1.1053 -0.1362
C 1.0698 2.1292 -1.9446
H 0.0632 -4.0299 1.0695
Si -0.1976 -1.5673 0.8785
H -0.2533 0.8119 1.5357
H -2.0872 -0.6612 -0.4400

## C#CCCNC(=O)CC(=C)C, C9H13NO

Harmonic vibrations (cm^-1): 25, 51, 71, 73, 114, 136, 183, 190, 288, 336, 354, 375, 393, 442, 504, 519, 557, 638, 642, 652, 677, 753, 820, 855, 874, 922, 930, 946, 1001, 1025, 1048, 1071, 1087, 1130, 1197, 1239, 1272, 1288, 1307, 1338, 1368, 1404, 1420, 1449, 1471, 1481, 1483, 1491, 1500, 1558, 1702, 1743, 2173, 3030, 3055, 3056, 3077, 3093, 3104, 3115, 3129, 3137, 3141, 3231, 3462, 3618
Zero-point energy: 5.506 eV
Entropy at 298.15 K (vibrations below 60 cm^-1 counted as 60): 464.7 J/(mol K)
Rotational constants (GHz): 1.341, 0.851, 0.628

24
C#CCCNC(=O)CC(=C)C
C -1.2458 1.3430 1.9188
H 0.1446 -2.7408 1.1779
O 1.9531 1.4785 -0.8198
H -0.9015 0.1938 -0.8035
H -1.6928 2.4054 -0.5630
C 0.5081 -1.7993 -0.7196
C 1.3506 -0.7739 -1.4264
H 2.4103 -0.9419 -1.2391
H 0.6533 -1.0525 1.2870
C -0.4480 -2.4785 -1.3584
C -0.6477 2.2440 -0.3077
N -0.2469 0.9575 -0.8297
H 0.6048 2.2073 1.4322
C 1.0679 0.6557 -0.9835
C -1.9106 0.4935 2.4577
H -0.0433 3.0070 -0.7927
H -0.7341 3.3427 1.5448
H 1.8322 -2.2918 0.8858
C -0.4533 2.3441 1.2079
H -1.0579 -3.2073 -0.8423
H -0.6306 -2.3307 -2.4143
H 1.1852 -0.8248 -2.5037
C 0.7949 -1.9868 0.7400
H -2.4924 -0.2442 2.9517

## C#CCCNC(=O)CCC(C)=O, C9H13NO2

Harmonic vibrations (cm^-1): 32, 55, 64, 75, 113, 128, 133, 174, 216, 245, 292, 342, 364, 390, 452, 463, 547, 586, 604, 643, 646, 659, 745, 772, 816, 859, 871, 925, 944, 993, 1023, 1032, 1078, 1092, 1134, 1185, 1213, 1236, 1244, 1291, 1314, 1364, 1375, 1382, 1404, 1406, 1456, 1474, 1482, 1483, 1484, 1488, 1574, 1736, 1768, 2172, 3031, 3043, 3056, 3068, 3076, 3080, 3106, 3115, 3134, 3140, 3161, 3461, 3590
Zero-point energy: 5.647 eV
Entropy at 298.15 K (vibrations below 60 cm^-1 counted as 60): 483.7 J/(mol K)
Rotational constants (GHz): 1.075, 0.837, 0.562

25
C#CCCNC(=O)CCC(C)=O
H 1.1498 -1.6055 -0.7623
C 0.1183 -1.7230 -1.1041
C 0.5922 1.4007 1.9089
H -1.3246 0.8377 -0.4074
H -1.1655 -2.7785 1.9485
C -0.7941 -1.7732 0.1029
H 0.5138 -2.2482 1.7008
O -1.8189 -1.1254 0.1647
H -0.0798 -3.6609 0.8379
C 0.2411 0.7138 -1.6864
C -0.1091 2.5725 -0.1621
H 1.3253 3.2631 1.2892
N -0.5620 1.3615 -0.8081
H -0.9637 3.0290 0.3325
H 1.8685 1.9007 0.3178
C 0.2005 0.6466 2.7647
C -0.3654 -2.6816 1.2213
O 1.3017 1.1811 -2.0756
H 0.2423 -0.8657 -3.0732
C 1.0125 2.3152 0.8496
H 0.2609 3.2541 -0.9253
H 0.0707 -2.7146 -1.5635
H -0.1416 -0.0033 3.5313
H -1.3263 -0.6453 -2.2750
C -0.2469 -0.6510 -2.1271